Molecules relaxed and distorted: calculated positions (bohr); atoms in the order of the SMILES, hydrogens last

**C=C[C@@H](CC)OC/C=C/Oc1ccccc1**

Relaxed:
34
positions
C 0.745 8.182 -1.055
C 2.483 6.432 -0.548
C 3.518 4.612 -2.454
C 6.361 4.891 -2.742
C 7.453 3.149 -4.750
O 3.053 2.072 -1.703
C 0.469 1.386 -1.892
C 0.219 -1.345 -1.275
C -1.095 -2.120 0.720
O -1.197 -4.614 1.386
C -3.332 -5.422 2.612
C -3.058 -7.501 4.199
C -5.153 -8.453 5.450
C -7.519 -7.342 5.130
C -7.771 -5.279 3.530
C -5.685 -4.309 2.250
H 0.085 9.477 0.377
H -0.049 8.367 -2.932
H 3.250 6.257 1.346
H 2.601 4.955 -4.287
H 7.229 4.505 -0.909
H 6.761 6.861 -3.200
H 6.605 3.529 -6.589
H 7.096 1.181 -4.277
H 9.486 3.415 -4.925
H -0.184 1.757 -3.826
H -0.689 2.525 -0.611
H 1.167 -2.711 -2.465
H -2.064 -0.830 1.985
H -1.205 -8.327 4.432
H -4.939 -10.061 6.689
H -9.147 -8.085 6.112
H -9.601 -4.417 3.251
H -5.897 -2.739 0.965

0.2314 hartree higher:
34
positions
C 0.866 8.319 -1.092
C 2.470 6.508 -0.524
C 3.189 4.671 -2.622
C 6.347 4.864 -2.766
C 7.642 3.186 -4.922
O 3.192 2.019 -1.493
C 0.370 1.472 -1.915
C 0.236 -1.418 -1.502
C -1.215 -2.172 0.773
O -1.069 -4.650 1.134
C -3.183 -5.382 2.633
C -3.077 -7.477 4.197
C -5.059 -8.433 5.696
C -7.385 -7.438 5.290
C -7.841 -5.236 3.726
C -5.726 -4.406 2.476
H -0.004 9.440 0.441
H -0.224 8.332 -2.829
H 3.037 6.118 1.232
H 2.459 4.819 -4.238
H 7.146 4.570 -0.785
H 6.632 6.828 -3.227
H 6.420 3.474 -6.623
H 7.054 1.206 -4.221
H 9.480 3.033 -5.021
H -0.281 1.576 -4.016
H -0.488 2.482 -0.492
H 1.380 -2.617 -2.375
H -1.971 -0.813 1.593
H -1.384 -8.445 4.315
H -4.947 -10.199 6.603
H -9.262 -7.709 6.003
H -9.539 -4.292 3.096
H -5.772 -2.718 0.980

**CC(=O)C[C@@H](N)Br**

0.0739 hartree higher:
15
positions
C -2.980 -2.763 1.251
C -0.652 -1.158 1.411
O 1.238 -1.847 2.511
C -0.759 1.414 0.131
C 1.485 1.905 -1.574
N 3.332 1.903 0.048
Br 1.298 -0.841 -4.344
H -3.300 -3.248 -0.728
H -4.622 -1.699 1.894
H -2.749 -4.468 2.366
H -2.493 1.599 -0.953
H -0.752 2.850 1.618
H 1.214 3.567 -2.736
H 5.284 2.223 -1.436
H 4.012 0.489 0.883

Relaxed:
15
positions
C -2.980 -2.763 1.251
C -0.652 -1.158 1.411
O 1.238 -1.847 2.511
C -0.759 1.414 0.131
C 1.485 1.905 -1.574
N 3.783 1.977 -0.293
Br 1.298 -0.841 -4.344
H -3.300 -3.248 -0.728
H -4.622 -1.699 1.894
H -2.749 -4.468 2.366
H -2.493 1.599 -0.953
H -0.752 2.850 1.618
H 1.214 3.567 -2.736
H 5.284 2.223 -1.436
H 4.012 0.489 0.883

**N#CC[C@@H]1CC[C@@H]1c1ccc(F)cc1**

0.0145 hartree higher:
26
positions
N -1.655 5.087 -4.447
C -0.035 4.271 -3.228
C 1.943 3.249 -1.588
C 1.088 3.176 1.154
C 2.885 2.006 3.123
C 0.541 0.876 4.446
C -0.992 1.236 1.980
C -1.212 -1.033 0.285
C -3.019 -1.009 -1.642
C -3.248 -3.002 -3.336
C -1.637 -5.042 -3.080
F -1.842 -6.985 -4.701
C 0.052 -4.986 -1.218
C 0.373 -3.132 0.473
H 2.421 1.355 -2.246
H 3.624 4.427 -1.778
H 0.509 5.061 1.747
H 4.075 3.292 4.196
H 4.066 0.544 2.279
H 0.683 -1.031 5.200
H -0.157 2.123 5.926
H -2.857 2.071 2.213
H -4.258 0.606 -1.835
H -4.645 -2.985 -4.823
H 1.389 -6.783 -1.060
H 1.783 -3.231 1.949

Relaxed:
26
positions
N -1.655 5.087 -4.447
C -0.035 4.271 -3.228
C 1.943 3.249 -1.588
C 1.088 3.176 1.154
C 2.885 2.006 3.123
C 0.541 0.876 4.446
C -0.992 1.236 1.980
C -1.212 -1.033 0.285
C -3.019 -1.009 -1.642
C -3.248 -3.002 -3.336
C -1.637 -5.042 -3.080
F -1.842 -6.985 -4.701
C 0.175 -5.150 -1.202
C 0.373 -3.132 0.473
H 2.421 1.355 -2.246
H 3.624 4.427 -1.778
H 0.509 5.061 1.747
H 4.075 3.292 4.196
H 4.066 0.544 2.279
H 0.683 -1.031 5.200
H -0.157 2.123 5.926
H -2.857 2.071 2.213
H -4.258 0.606 -1.835
H -4.645 -2.985 -4.823
H 1.389 -6.783 -1.060
H 1.783 -3.231 1.949

**CO[C@@H]1C=C1c1ccc(Cl)cc1**

Relaxed:
21
positions
C 0.751 7.421 -0.278
O 0.312 4.858 -0.871
C -0.354 3.468 1.286
C 1.638 2.315 2.908
C 0.411 0.795 1.392
C -0.038 -1.675 0.326
C 1.210 -3.807 1.260
C 0.767 -6.171 0.222
C -0.931 -6.393 -1.772
Cl -1.474 -9.335 -3.089
C -2.191 -4.301 -2.732
C -1.739 -1.945 -1.671
H 2.334 7.617 1.036
H -0.922 8.292 0.569
H 1.199 8.390 -2.031
H -2.134 4.111 2.097
H 3.092 2.603 4.295
H 2.527 -3.603 2.808
H 1.721 -7.828 0.932
H -3.494 -4.524 -4.287
H -2.687 -0.288 -2.403

0.0177 hartree higher:
21
positions
C 0.744 7.413 -0.281
O 0.332 4.874 -0.896
C -0.335 3.427 1.285
C 1.642 2.303 2.934
C 0.395 0.872 1.454
C -0.083 -1.652 0.361
C 1.253 -3.795 1.225
C 0.752 -6.240 0.199
C -0.915 -6.356 -1.810
Cl -1.452 -9.374 -3.060
C -2.126 -4.354 -2.767
C -1.807 -1.866 -1.692
H 2.351 7.610 1.043
H -0.876 8.315 0.580
H 1.205 8.402 -2.027
H -2.132 4.183 2.106
H 3.074 2.658 4.233
H 2.559 -3.584 2.800
H 1.649 -7.826 0.897
H -3.417 -4.481 -4.284
H -2.695 -0.254 -2.433

**COCCC(=N)C(=O)O**

Relaxed:
18
positions
C -3.178 4.069 -1.899
O -1.114 2.764 -0.821
C -0.565 0.519 -2.162
C 1.718 -0.740 -0.993
C 1.301 -1.663 1.657
N -0.309 -0.880 3.262
C 3.014 -3.776 2.566
O 4.607 -4.717 1.251
O 2.578 -4.474 4.941
H -2.772 4.598 -3.854
H -4.889 2.908 -1.865
H -3.480 5.764 -0.784
H -2.203 -0.753 -2.105
H -0.180 0.962 -4.146
H 2.311 -2.338 -2.147
H 3.308 0.578 -0.978
H -1.344 0.580 2.553
H 1.195 -3.400 5.521

0.2623 hartree higher:
18
positions
C -3.364 4.134 -1.810
O -1.011 3.035 -0.602
C -0.530 0.393 -1.924
C 1.359 -0.714 -0.928
C 1.358 -1.616 1.776
N -0.493 -0.636 3.473
C 3.502 -3.506 2.767
O 4.326 -4.610 0.856
O 2.325 -4.261 5.041
H -3.096 4.572 -3.694
H -5.042 3.101 -1.873
H -3.346 5.906 -0.781
H -2.223 -0.585 -1.757
H -0.181 1.050 -4.059
H 2.307 -2.238 -2.272
H 3.354 0.308 -1.009
H -1.345 1.011 2.458
H 1.078 -3.706 5.611

**CC[C@@H](O)/C=C/C(=O)C(N)=O**

0.0170 hartree higher:
22
positions
C 2.180 -6.929 0.021
C 2.253 -3.998 0.312
C 0.275 -2.651 -1.273
O -2.091 -3.553 -0.438
C 0.627 0.180 -1.136
C -1.049 1.737 -0.045
C -0.560 4.508 0.038
O 1.222 5.452 -0.939
C -2.641 6.109 1.306
N -1.909 8.594 1.315
O -4.425 5.221 2.180
H 0.350 -7.505 0.493
H 3.543 -7.696 1.293
H 2.677 -7.372 -1.910
H 1.929 -3.486 2.354
H 4.131 -3.227 -0.159
H 0.621 -3.272 -3.323
H -3.341 -2.817 -1.466
H 2.283 0.894 -1.954
H -2.766 1.023 0.858
H -0.257 9.125 0.464
H -3.062 9.881 2.107

Relaxed:
22
positions
C 2.219 -6.845 0.032
C 2.264 -3.989 0.344
C 0.289 -2.674 -1.289
O -2.107 -3.524 -0.459
C 0.584 0.132 -1.137
C -1.066 1.711 -0.058
C -0.549 4.442 -0.022
O 1.296 5.444 -0.960
C -2.539 6.089 1.308
N -1.929 8.556 1.296
O -4.430 5.176 2.238
H 0.368 -7.593 0.517
H 3.620 -7.733 1.247
H 2.636 -7.376 -1.915
H 1.893 -3.468 2.305
H 4.121 -3.238 -0.148
H 0.601 -3.240 -3.261
H -3.383 -2.754 -1.493
H 2.292 0.917 -1.961
H -2.785 1.067 0.831
H -0.310 9.094 0.465
H -3.086 9.808 2.122